## Conformers of C#C[C@@]12[C@@H](C)C[C@]1(N)[C@H](F)[C@H](C(C)=O)[C@@H]2O, computed (isolated molecules, atoms numbered as in the SMILES, hydrogens last, machine-learned potential, ±0.4 kJ/mol)

| conformer | shape | ΔE (kJ/mol) |
| --- | --- | --- |
| 1 | C6-C7-N8-H24 -55°; C9-C11-C12-C13 43°; C11-C15-O16-H32 57°; hydrogen bond O16-H···O14 2.00 Å | 0.0 |
| 2 | C6-C7-N8-H24 56°; C9-C11-C12-C13 42°; C11-C15-O16-H32 58°; hydrogen bond O16-H···O14 2.00 Å | 5.5 |
| 3 | C6-C7-N8-H24 62°; C9-C11-C12-C13 -167°; C11-C15-O16-H32 -47° | 7.0 |
| 4 | C6-C7-N8-H24 66°; C9-C11-C12-C13 56°; C11-C15-O16-H32 57°; hydrogen bond O16-H···O14 2.02 Å | 8.1 |
| 5 | C6-C7-N8-H24 161°; C9-C11-C12-C13 80°; C11-C15-O16-H32 -52°; hydrogen bond O16-H···O14 1.98 Å | 9.1 |